Calculated conformers (gas phase, atoms numbered as in the SMILES, hydrogens last, from a machine-learned potential, ±0.1 kcal/mol):

**C[C@H]1SCCCC[C@H]1S[C@H](N)[C@H]1CCN([Si](C)(C)C)[C@@](N)(F)O1**

conformer	shape	relative energy (kcal/mol)
1	C7-C8-S9-C10 -118°; C8-S9-C10-N11 50°; S9-C10-N11-H38 178°; S9-C10-C12-C13 -64°; C14-N15-Si16-C17 -133°; C10 on C12 equatorial; Si16 on N15 equatorial; N21 on C20 axial; F22 on C20 equatorial	0.00
2	C7-C8-S9-C10 -79°; C8-S9-C10-N11 -123°; S9-C10-N11-H38 55°; S9-C10-C12-C13 178°; C14-N15-Si16-C17 93°; C10 on C12 equatorial; Si16 on N15 axial; N21 on C20 axial; F22 on C20 equatorial	0.75
3	C7-C8-S9-C10 -85°; C8-S9-C10-N11 -62°; S9-C10-N11-H38 -59°; S9-C10-C12-C13 68°; C14-N15-Si16-C17 57°	1.18
4	C7-C8-S9-C10 -81°; C8-S9-C10-N11 -71°; S9-C10-N11-H38 -66°; S9-C10-C12-C13 -65°; C14-N15-Si16-C17 117°	2.49
5	C7-C8-S9-C10 -77°; C8-S9-C10-N11 79°; S9-C10-N11-H38 -75°; S9-C10-C12-C13 -46°; C14-N15-Si16-C17 51°	3.54

**C[C@H]1SCCCC[C@H]1S[C@H](N)[C@@H]1CCN([Si](C)(C)C)[C@@](N)(F)O1**

conformer	shape	relative energy (kcal/mol)
1	C7-C8-S9-C10 -112°; C8-S9-C10-N11 -169°; S9-C10-N11-H38 62°; S9-C10-C12-C13 53°; C14-N15-Si16-C17 -18°; C10 on C12 equatorial; Si16 on N15 equatorial; N21 on C20 equatorial; F22 on C20 axial	0.00
2	C7-C8-S9-C10 54°; C8-S9-C10-N11 -113°; S9-C10-N11-H38 -64°; S9-C10-C12-C13 -175°; C14-N15-Si16-C17 -136°; C10 on C12 equatorial; Si16 on N15 equatorial; N21 on C20 equatorial; F22 on C20 axial	0.92
3	C7-C8-S9-C10 -167°; C8-S9-C10-N11 163°; S9-C10-N11-H38 -75°; S9-C10-C12-C13 179°; C14-N15-Si16-C17 -135°; C10 on C12 equatorial; Si16 on N15 equatorial; N21 on C20 equatorial; F22 on C20 axial	1.45
4	C7-C8-S9-C10 -76°; C8-S9-C10-N11 -66°; S9-C10-N11-H38 172°; S9-C10-C12-C13 -175°; C14-N15-Si16-C17 -136°; C10 on C12 equatorial; Si16 on N15 equatorial; N21 on C20 equatorial; F22 on C20 axial	1.72
5	C7-C8-S9-C10 -164°; C8-S9-C10-N11 -85°; S9-C10-N11-H38 -64°; S9-C10-C12-C13 -177°; C14-N15-Si16-C17 -19°; C10 on C12 equatorial; Si16 on N15 equatorial; N21 on C20 equatorial; F22 on C20 axial	2.19

**C[C@H]1SCCCC[C@H]1S[C@@H](N)[C@H]1CCN([Si](C)(C)C)[C@](N)(F)O1**

conformer	shape	relative energy (kcal/mol)
1	C7-C8-S9-C10 -92°; C8-S9-C10-N11 162°; S9-C10-N11-H38 -52°; S9-C10-C12-C13 173°; C14-N15-Si16-C17 20°; C10 on C12 equatorial; Si16 on N15 equatorial; N21 on C20 equatorial; F22 on C20 axial	0.00
2	C7-C8-S9-C10 -170°; C8-S9-C10-N11 52°; S9-C10-N11-H38 -77°; S9-C10-C12-C13 60°; C14-N15-Si16-C17 136°; C10 on C12 equatorial; Si16 on N15 equatorial; N21 on C20 equatorial; F22 on C20 axial	1.93
3	C7-C8-S9-C10 -177°; C8-S9-C10-N11 53°; S9-C10-N11-H38 -180°; S9-C10-C12-C13 -56°; C14-N15-Si16-C17 18°; C10 on C12 equatorial; Si16 on N15 equatorial; N21 on C20 equatorial; F22 on C20 axial	2.20
4	C7-C8-S9-C10 -143°; C8-S9-C10-N11 -49°; S9-C10-N11-H38 86°; S9-C10-C12-C13 165°; C14-N15-Si16-C17 -101°; C10 on C12 equatorial; Si16 on N15 equatorial; N21 on C20 equatorial; F22 on C20 axial	3.66
5	C7-C8-S9-C10 -100°; C8-S9-C10-N11 -58°; S9-C10-N11-H38 -61°; S9-C10-C12-C13 62°; C14-N15-Si16-C17 -38°	4.70